Calculated enthalpies of homolysis (isolated molecules, 298.15 K, some bonds left out, from a machine-learned potential, ±2 kJ/mol)

CC(C)C1C=CC(N(C)C)C=C1:

bond: radicals formed, enthalpy of homolysis (kJ/mol)
C-C: [CH3] + C[CH]C1C=CC(N(C)C)C=C1, 371
C-C: C[CH]C + CN(C)C1C=C[CH]C=C1, 265
C-N: CC(C)C1C=C[CH]C=C1 + C[N]C, 229
C-N: C[N]C1C=CC(C(C)C)C=C1 + [CH3], 334
C-H: [CH2]C(C)C1C=CC(N(C)C)C=C1 + [H], 423
C-H: C[C](C)C1C=CC(N(C)C)C=C1 + [H], 405
C-H: CC(C)[C]1C=CC(N(C)C)C=C1 + [H], 315
C-H: CC(C)C1[C]=CC(N(C)C)C=C1 + [H], 452
C-H: CC(C)C1C=[C]C(N(C)C)C=C1 + [H], 455
C-H: CC(C)C1C=C[C](N(C)C)C=C1 + [H], 302
C-H: [CH2]N(C)C1C=CC(C(C)C)C=C1 + [H], 381

CC(C)C1C=CC(N)C=C1:

C-C: [CH3] + C[CH]C1C=CC(N)C=C1, 371
C-C: C[CH]C + NC1C=C[CH]C=C1, 265
C-N: CC(C)C1C=C[CH]C=C1 + [NH2], 259
C-H: [CH2]C(C)C1C=CC(N)C=C1 + [H], 423
C-H: C[C](C)C1C=CC(N)C=C1 + [H], 405
C-H: CC(C)[C]1C=CC(N)C=C1 + [H], 315
C-H: CC(C)C1[C]=CC(N)C=C1 + [H], 457
C-H: CC(C)C1C=[C]C(N)C=C1 + [H], 459
C-H: CC(C)C1C=C[C](N)C=C1 + [H], 292
N-H: CC(C)C1C=CC([NH])C=C1 + [H], 423

CC(C)C1C=CC([Si](C)(C)C)C=C1:

C-C: [CH3] + C[CH]C1C=CC([Si](C)(C)C)C=C1, 369
C-C: C[CH]C + C[Si](C)(C)C1C=C[CH]C=C1, 257
C-Si: CC(C)C1C=C[CH]C=C1 + C[Si](C)C, 280
C-Si: CC(C)C1C=CC([Si](C)C)C=C1 + [CH3], 387
C-H: [CH2]C(C)C1C=CC([Si](C)(C)C)C=C1 + [H], 423
C-H: C[C](C)C1C=CC([Si](C)(C)C)C=C1 + [H], 405
C-H: CC(C)[C]1C=CC([Si](C)(C)C)C=C1 + [H], 307
C-H: CC(C)C1[C]=CC([Si](C)(C)C)C=C1 + [H], 457
C-H: CC(C)C1C=[C]C([Si](C)(C)C)C=C1 + [H], 457
C-H: CC(C)C1C=C[C]([Si](C)(C)C)C=C1 + [H], 317
C-H: [CH2][Si](C)(C)C1C=CC(C(C)C)C=C1 + [H], 423

CC(C)C1C=CCC=C1:

C-C: [CH3] + C[CH]C1C=CCC=C1, 370
C-C: C[CH]C + [CH]1C=CCC=C1, 263
C-H: [CH2]C(C)C1C=CCC=C1 + [H], 423
C-H: C[C](C)C1C=CCC=C1 + [H], 405
C-H: CC(C)[C]1C=CCC=C1 + [H], 314
C-H: CC(C)C1[C]=CCC=C1 + [H], 456
C-H: CC(C)C1C=[C]CC=C1 + [H], 458
C-H: CC(C)C1C=C[CH]C=C1 + [H], 316

CC1C=CC([Si](C)(C)C)C=C1:

C-C: [CH3] + C[Si](C)(C)C1C=C[CH]C=C1, 267
C-Si: CC1C=C[CH]C=C1 + C[Si](C)C, 281
C-Si: CC1C=CC([Si](C)C)C=C1 + [CH3], 387
C-H: [CH2]C1C=CC([Si](C)(C)C)C=C1 + [H], 427
C-H: C[C]1C=CC([Si](C)(C)C)C=C1 + [H], 306
C-H: CC1[C]=CC([Si](C)(C)C)C=C1 + [H], 459
C-H: CC1C=[C]C([Si](C)(C)C)C=C1 + [H], 456
C-H: CC1C=C[C]([Si](C)(C)C)C=C1 + [H], 319
C-H: [CH2][Si](C)(C)C1C=CC(C)C=C1 + [H], 423

CC1C=CCC=C1:

C-C: [CH3] + [CH]1C=CCC=C1, 272
C-H: [CH2]C1C=CCC=C1 + [H], 428
C-H: C[C]1C=CCC=C1 + [H], 311
C-H: CC1[C]=CCC=C1 + [H], 459
C-H: CC1C=[C]CC=C1 + [H], 459
C-H: CC1C=C[CH]C=C1 + [H], 317

CCC1C=CC(C#N)C=C1:

C-C: [CH3] + [CH2]C1C=CC(C#N)C=C1, 380
C-C: [CH2]C + N#CC1C=C[CH]C=C1, 274
C-C: CCC1C=C[CH]C=C1 + [C]#N, 393
C-H: [CH2]CC1C=CC(C#N)C=C1 + [H], 425
C-H: CC[C]1C=CC(C#N)C=C1 + [H], 316
C-H: CCC1[C]=CC(C#N)C=C1 + [H], 461
C-H: CCC1C=[C]C(C#N)C=C1 + [H], 466
C-H: CCC1C=C[C](C#N)C=C1 + [H], 290

CCC1C=CC(C(=O)O)C=C1:

C-C: [CH3] + [CH2]C1C=CC(C(=O)O)C=C1, 380
C-C: [CH2]C + O=C(O)C1C=C[CH]C=C1, 272
C-C: CCC1C=C[CH]C=C1 + O=[C]O, 279
C-O: CCC1C=CC([C]=O)C=C1 + [OH], 454
C-H: [CH2]CC1C=CC(C(=O)O)C=C1 + [H], 423
C-H: C[CH]C1C=CC(C(=O)O)C=C1 + [H], 415
C-H: CC[C]1C=CC(C(=O)O)C=C1 + [H], 314
C-H: CCC1[C]=CC(C(=O)O)C=C1 + [H], 459
C-H: CCC1C=[C]C(C(=O)O)C=C1 + [H], 464
C-H: CCC1C=C[C](C(=O)O)C=C1 + [H], 290
O-H: CCC1C=CC(C([O])=O)C=C1 + [H], 457